Calculated proton affinities of NC1CC(C2CC2)CCC1=O (isolated molecules, 298.15 K, from a machine-learned potential, ±2 kJ/mol)

| ion formed | atom | proton affinity (kJ/mol) |
| --- | --- | --- |
| [NH3+]C1CC(C2CC2)CCC1=O | N | 935 |
| NC1CC(C2CC2)CCC1=[OH+] | O | 877 |